Computed geometry (gas phase, Å, at the energy minimum)

22
C7H13BrO
H -3.475 -1.225 0.618
C 2.203 0.346 -0.715
H 2.891 2.276 0.252
H -3.893 0.335 -1.121
H 0.472 1.832 0.670
H 1.816 0.923 -1.555
H -1.382 -0.091 1.249
H 1.023 0.934 2.099
C 2.577 1.259 0.474
C 1.150 1.055 1.026
C -0.288 -0.459 -0.523
H 2.945 -0.359 -1.080
C -1.374 -0.848 0.460
H 3.320 0.789 1.116
H -0.596 0.406 -1.107
H -1.125 -1.806 0.920
H 1.358 -1.098 0.686
O -3.071 0.383 -0.632
H -2.775 -1.648 -0.956
C 1.042 -0.210 0.134
C -2.757 -0.917 -0.145
Br -0.063 -1.876 -1.871
SMILES: OCC[C@H](Br)C1CCC1